# Bond lengths and angles of C#CCC(=O)CC(=O)c1cccs1, calculated (isolated molecules, atoms numbered as in the SMILES, hydrogens last)

| bond | length (Å) |
| --- | --- |
| C1#C2 | 1.205 |
| C2-C3 | 1.459 |
| C3-C4 | 1.525 |
| C4=O5 | 1.206 |
| C4-C6 | 1.513 |
| C6-C7 | 1.517 |
| C7=O8 | 1.217 |
| C7-C9 | 1.465 |
| C9:C10 | 1.376 |
| C10:C11 | 1.414 |
| C11:C12 | 1.371 |
| C12:S13 | 1.704 |
| S13:C9 | 1.718 |

| angle | value (degrees) |
| --- | --- |
| C1-C2-C3 | 178.3 |
| C2-C3-C4 | 114.2 |
| C3-C4-O5 | 120.4 |
| C3-C4-C6 | 117.9 |
| O5-C4-C6 | 121.7 |
| C4-C6-C7 | 111.8 |
| C6-C7-O8 | 121.2 |
| C6-C7-C9 | 117.4 |
| O8-C7-C9 | 121.4 |
| C7-C9-C10 | 129.4 |
| C7-C9-S13 | 119.1 |
| C10-C9-S13 | 111.5 |
| C9-C10-C11 | 112.5 |
| C10-C11-C12 | 111.9 |